# Reaction enthalpies from bond strengths (calculated, isolated molecules, 298.15 K, bond dissociation enthalpies in kJ/mol, ±1.8 kJ/mol)

N#CCC(=O)Cl + hydrogen chloride, Cl -> O=C(Cl)CCl + hydrogen cyanide, C#N: ΔH 48.7 kJ/mol
  broken: C-C in N#CCC(=O)Cl 461.1, Cl-H in hydrogen chloride, Cl 431.1
  formed: C-Cl in O=C(Cl)CCl 315.2, C-H in hydrogen cyanide, C#N 528.3